Calculated bonds broken and formed (isolated molecules, 298.15 K, bond dissociation enthalpies in kcal/mol, ±0.5 kcal/mol)

NCC1CCCC(F)O1 + O -> NCO + FC1CCCCO1; broken C-C in NCC1CCCC(F)O1 83.2, O-H in O 118.6; formed C-O in NCO 92.4, C-H in FC1CCCCO1 97.6; ΔH 201.8 - 190.0 = 11.8 kcal/mol

NCC1CCCC(N)O1 + CCl -> CC1CCCC(N)O1 + NCCl; broken C-C in NCC1CCCC(N)O1 81.7, C-Cl in CCl 83.6; formed C-C in CC1CCCC(N)O1 88.5, C-Cl in NCCl 81.9; ΔH 165.3 - 170.4 = -5.1 kcal/mol

NCC1CCCC(O)O1 + CCl -> CC1CCCC(O)O1 + NCCl; broken C-C in NCC1CCCC(O)O1 82.4, C-Cl in CCl 83.6; formed C-C in CC1CCCC(O)O1 89.3, C-Cl in NCCl 81.9; ΔH 166.0 - 171.2 = -5.2 kcal/mol